Calculated vibrations (isolated molecules, harmonic)

O/N=C\OB(O)c1cscn1, C4H5BN2O3S:

Harmonic vibrations (cm^-1): 39, 63, 75, 92, 178, 184, 257, 308, 406, 418, 482, 567, 600, 611, 658, 666, 724, 784, 785, 843, 845, 890, 892, 924, 948, 1046, 1107, 1163, 1226, 1317, 1344, 1356, 1402, 1442, 1462, 1542, 1732, 3232, 3232, 3257, 3803, 3849
Zero-point energy: 280 kJ/mol
Entropy at 298.15 K (vibrations below 60 cm^-1 counted as 60): 431.8 J/(mol K)
Rotational constants (GHz): 2.155, 0.466, 0.384

O/N=C/OB(O)c1nnns1, C2H3BN4O3S:

Harmonic vibrations (cm^-1): 45, 64, 77, 77, 165, 183, 284, 332, 336, 384, 388, 521, 571, 612, 643, 654, 697, 715, 751, 932, 934, 992, 1028, 1057, 1120, 1188, 1255, 1300, 1341, 1444, 1460, 1476, 1716, 3184, 3812, 3853
Zero-point energy: 213 kJ/mol
Entropy at 298.15 K (vibrations below 60 cm^-1 counted as 60): 434.0 J/(mol K)
Rotational constants (GHz): 2.788, 0.430, 0.372

O/N=C/OB(O)c1nnoc1C(F)F, C4H4BF2N3O4:

Harmonic vibrations (cm^-1): 35, 40, 52, 74, 83, 145, 147, 183, 205, 273, 310, 334, 374, 380, 424, 475, 573, 595, 606, 626, 636, 704, 718, 774, 835, 933, 990, 1009, 1046, 1093, 1123, 1135, 1170, 1223, 1298, 1346, 1391, 1395, 1431, 1444, 1453, 1462, 1659, 1717, 3142, 3186, 3844, 3854
Zero-point energy: 287 kJ/mol
Entropy at 298.15 K (vibrations below 60 cm^-1 counted as 60): 490.1 J/(mol K)
Rotational constants (GHz): 0.988, 0.397, 0.298

O/N=C\OB(O)c1nnsn1, C2H3BN4O3S:

Harmonic vibrations (cm^-1): 29, 65, 70, 93, 188, 193, 257, 310, 414, 418, 540, 573, 619, 622, 649, 651, 760, 784, 829, 869, 880, 949, 990, 1056, 1124, 1186, 1239, 1341, 1351, 1406, 1469, 1498, 1731, 3236, 3817, 3845
Zero-point energy: 216 kJ/mol
Entropy at 298.15 K (vibrations below 60 cm^-1 counted as 60): 428.1 J/(mol K)
Rotational constants (GHz): 2.291, 0.470, 0.390

O/N=C/O[C@@H](Cc1nnno1)Oc1cnn[nH]1, C6H7N7O4:

Harmonic vibrations (cm^-1): 26, 31, 45, 56, 71, 117, 136, 150, 171, 238, 259, 273, 304, 332, 381, 399, 448, 488, 525, 660, 665, 671, 696, 703, 732, 747, 764, 808, 833, 882, 959, 975, 982, 1006, 1043, 1045, 1063, 1082, 1083, 1093, 1124, 1133, 1229, 1248, 1255, 1288, 1319, 1337, 1377, 1391, 1403, 1441, 1448, 1450, 1463, 1472, 1593, 1638, 1705, 3073, 3095, 3132, 3203, 3288, 3576, 3849
Zero-point energy: 433 kJ/mol
Entropy at 298.15 K (vibrations below 60 cm^-1 counted as 60): 521.6 J/(mol K)
Rotational constants (GHz): 0.678, 0.292, 0.232

O/N=C/O[C@@H](c1ccccc1)[C@H]1OCCS1, C11H13NO3S:

Harmonic vibrations (cm^-1): 40, 50, 55, 63, 90, 131, 154, 178, 216, 234, 268, 292, 306, 337, 398, 413, 451, 471, 510, 587, 602, 624, 645, 705, 719, 724, 755, 781, 860, 872, 892, 935, 944, 953, 984, 988, 997, 1006, 1018, 1038, 1046, 1051, 1080, 1105, 1132, 1173, 1184, 1199, 1230, 1238, 1248, 1262, 1298, 1305, 1308, 1331, 1342, 1355, 1393, 1404, 1441, 1477, 1488, 1516, 1533, 1634, 1654, 1702, 3036, 3055, 3066, 3069, 3109, 3140, 3178, 3185, 3186, 3194, 3204, 3211, 3858
Zero-point energy: 604 kJ/mol
Entropy at 298.15 K (vibrations below 60 cm^-1 counted as 60): 515.2 J/(mol K)
Rotational constants (GHz): 0.622, 0.411, 0.310